**Conformers (computed, isolated molecules, atoms numbered as in the SMILES, hydrogens last, ±0.004 eV)**

CS[C@H]1c2nnc(O)cc2C[C@H]1S(=O)(=O)[C@]12CCC[C@H]1CC2:

conformer: shape | relative energy (eV)
1: C1-S2-C3-C4 -51°; N6-C7-O8-H27 0°; C11-C12-S13-O14 178°; C12-S13-C16-C17 -58° | 0.000
2: C1-S2-C3-C4 -54°; N6-C7-O8-H27 0°; C11-C12-S13-O14 62°; C12-S13-C16-C17 41° | 0.022
3: C1-S2-C3-C4 71°; N6-C7-O8-H27 0°; C11-C12-S13-O14 168°; C12-S13-C16-C17 72° | 0.058
4: C1-S2-C3-C4 72°; N6-C7-O8-H27 0°; C11-C12-S13-O14 168°; C12-S13-C16-C17 180° | 0.063

CS[C@H]1c2nnc(O)cc2C[C@H]1S(=O)(=O)[C@@]12CCC[C@H]1CC2:

1: C1-S2-C3-C4 66°; N6-C7-O8-H27 0°; C11-C12-S13-O14 73°; C12-S13-C16-C17 76° | 0.000
2: C1-S2-C3-C4 71°; N6-C7-O8-H27 0°; C11-C12-S13-O14 169°; C12-S13-C16-C17 86° | 0.051
3: C1-S2-C3-C4 69°; N6-C7-O8-H27 0°; C11-C12-S13-O14 -56°; C12-S13-C16-C17 -26° | 0.149
4: C1-S2-C3-C4 65°; N6-C7-O8-H27 0°; C11-C12-S13-O14 77°; C12-S13-C16-C17 -159° | 0.152
5: C1-S2-C3-C4 71°; N6-C7-O8-H27 0°; C11-C12-S13-O14 35°; C12-S13-C16-C17 -156° | 0.189

CS[C@H]1c2nnc(O)cc2C[C@H]1S(=O)(=O)[C@@]12CCC[C@@H]1CC2:

1: C1-S2-C3-C4 71°; N6-C7-O8-H27 0°; C11-C12-S13-O14 168°; C12-S13-C16-C17 67° | 0.000
2: C1-S2-C3-C4 66°; N6-C7-O8-H27 0°; C11-C12-S13-O14 69°; C12-S13-C16-C17 -72° | 0.021
3: C1-S2-C3-C4 167°; N6-C7-O8-H27 0°; C11-C12-S13-O14 170°; C12-S13-C16-C17 68° | 0.041
4: C1-S2-C3-C4 71°; N6-C7-O8-H27 0°; C11-C12-S13-O14 176°; C12-S13-C16-C17 -57° | 0.062
5: C1-S2-C3-C4 -56°; N6-C7-O8-H27 0°; C11-C12-S13-O14 -55°; C12-S13-C16-C17 -177° | 0.101

CC(=O)[C@H]1CO[C@H](N(C)C)C1:

1: C1-C2-C4-C5 67°; O6-C7-N8-C9 -62° | 0.000
2: C1-C2-C4-C5 -177°; O6-C7-N8-C9 -60° | 0.009
3: C1-C2-C4-C5 -62°; O6-C7-N8-C9 71° | 0.024
4: C1-C2-C4-C5 77°; O6-C7-N8-C9 176° | 0.024
5: C1-C2-C4-C5 -59°; O6-C7-N8-C9 175° | 0.042